Calculated enthalpies of homolysis (gas phase, 298.15 K, some bonds left out, from a machine-learned potential, ±0.5 kcal/mol)

NS(=O)(=O)C1NCCS1

bond	radicals formed	enthalpy of homolysis (kcal/mol)
C-S	N[S](=O)=O + [CH]1NCCS1	64.9
N-H	[NH]S(=O)(=O)C1NCCS1 + hydrogen atom ([H])	108.2
C-H	NS(=O)(=O)[C]1NCCS1 + hydrogen atom ([H])	86.6
N-H	NS(=O)(=O)C1[N]CCS1 + hydrogen atom ([H])	96.3
C-H	NS(=O)(=O)C1N[CH]CS1 + hydrogen atom ([H])	92.5
C-H	NS(=O)(=O)C1NC[CH]S1 + hydrogen atom ([H])	93.5

NS(=O)(=O)c1ccco1

bond	radicals formed	enthalpy of homolysis (kcal/mol)
N-S	amino radical ([NH2]) + O=[S](=O)c1ccco1	76.6
C-S	N[S](=O)=O + [c]1ccco1	86.6
N-H	[NH]S(=O)(=O)c1ccco1 + hydrogen atom ([H])	106.8
C-H	NS(=O)(=O)c1[c]cco1 + hydrogen atom ([H])	119.9
C-H	NS(=O)(=O)c1c[c]co1 + hydrogen atom ([H])	118.5
C-H	NS(=O)(=O)c1cc[c]o1 + hydrogen atom ([H])	118.5

NS(=O)(=O)c1cccs1

bond	radicals formed	enthalpy of homolysis (kcal/mol)
N-S	amino radical ([NH2]) + O=[S](=O)c1cccs1	77.0
C-S	N[S](=O)=O + [c]1cccs1	87.7
N-H	[NH]S(=O)(=O)c1cccs1 + hydrogen atom ([H])	106.2
C-H	NS(=O)(=O)c1[c]ccs1 + hydrogen atom ([H])	117.3
C-H	NS(=O)(=O)c1c[c]cs1 + hydrogen atom ([H])	115.9
C-H	NS(=O)(=O)c1cc[c]s1 + hydrogen atom ([H])	117.7